Enthalpies of homolysis of O=[N+]([O-])CNc1ccccc1, computed (isolated molecules, 298.15 K, from a machine-learned potential, ±0.5 kcal/mol)

{"bond": "C-H", "radicals_formed": "O=[N+]([O-])CNc1cc[c]cc1 + [H]", "enthalpy_of_homolysis_kcal_per_mol": 113.8}
{"bond": "C-H", "radicals_formed": "O=[N+]([O-])CNc1c[c]ccc1 + [H]", "enthalpy_of_homolysis_kcal_per_mol": 112.8}
{"bond": "C-H", "radicals_formed": "O=[N+]([O-])CNc1[c]cccc1 + [H]", "enthalpy_of_homolysis_kcal_per_mol": 112.5}
{"bond": "C-N", "radicals_formed": "[NH]C[N+](=O)[O-] + [c]1ccccc1", "enthalpy_of_homolysis_kcal_per_mol": 101.6}
{"bond": "N-H", "radicals_formed": "O=[N+]([O-])C[N]c1ccccc1 + [H]", "enthalpy_of_homolysis_kcal_per_mol": 92.9}
{"bond": "C-H", "radicals_formed": "O=[N+]([O-])[CH]Nc1ccccc1 + [H]", "enthalpy_of_homolysis_kcal_per_mol": 82.7}
{"bond": "C-N", "radicals_formed": "[CH2][N+](=O)[O-] + [NH]c1ccccc1", "enthalpy_of_homolysis_kcal_per_mol": 75.9}
{"bond": "C-N", "radicals_formed": "O=[N+][O-] + [CH2]Nc1ccccc1", "enthalpy_of_homolysis_kcal_per_mol": 54.9}